**Calculated molecules in contact (isolated molecules, best geometry found, against the relaxed molecules far apart, machine-learned potential, ±0.4 kJ/mol)**

pair: interaction energy (kJ/mol)
OCC1CCC1 with methyl formate, COC=O: -17.2
O=CC#CCF with dimethyl sulfide, CSC: -22.4
Cc1ccco1 with pyrrole, c1cc[nH]c1: -23.5

24
OCC1CCC1 and COC=O, interaction energy -17.2 kJ/mol
O -0.699 1.880 1.076
C -0.544 0.509 1.439
C 0.898 0.073 1.461
C 1.689 0.089 0.133
C 2.344 -1.244 0.559
C 1.180 -1.445 1.556
H -0.220 2.411 1.715
H -1.018 0.315 2.407
H -1.078 -0.058 0.679
H 1.450 0.608 2.239
H 1.013 -0.058 -0.707
H 2.338 0.939 -0.064
H 3.285 -1.077 1.080
H 2.489 -2.003 -0.205
H 1.406 -1.864 2.533
H 0.368 -2.010 1.097
C -2.091 1.309 -1.780
O -2.089 0.408 -2.902
C -1.601 -0.800 -2.644
O -1.182 -1.177 -1.582
H -2.704 0.908 -0.978
H -1.083 1.466 -1.410
H -2.512 2.234 -2.154
H -1.636 -1.413 -3.549

18
O=CC#CCF and CSC, interaction energy -22.4 kJ/mol
O -2.462 0.420 1.629
C -2.726 0.533 0.453
C -1.720 0.508 -0.582
C -0.881 0.485 -1.452
C 0.140 0.448 -2.491
F -0.432 0.626 -3.736
H -3.760 0.660 0.107
H 0.873 1.235 -2.326
H 0.652 -0.512 -2.476
C 1.076 -1.758 0.719
S 1.982 -0.239 0.389
C 1.245 0.788 1.669
H 1.308 -2.134 1.713
H 1.385 -2.493 -0.020
H 0.004 -1.585 0.632
H 1.677 1.782 1.579
H 0.166 0.846 1.538
H 1.475 0.389 2.655

22
Cc1ccco1 and c1cc[nH]c1, interaction energy -23.5 kJ/mol
C -1.573 0.463 1.355
C -0.645 1.383 0.659
C -0.723 2.101 -0.491
C 0.562 2.707 -0.683
C 1.319 2.318 0.372
O 0.599 1.514 1.202
H -2.557 0.518 0.897
H -1.211 -0.564 1.277
H -1.659 0.720 2.409
H -1.585 2.176 -1.130
H 0.873 3.353 -1.484
H 2.325 2.535 0.682
C -0.391 -2.733 -0.825
C 0.551 -2.852 0.234
C 1.301 -1.700 0.243
N 0.856 -0.901 -0.773
C -0.179 -1.513 -1.423
H -1.130 -3.457 -1.118
H 0.667 -3.683 0.907
H 2.102 -1.384 0.887
H 1.172 0.036 -0.950
H -0.674 -1.036 -2.249